Calculated positions (Å), relaxed molecules. Atoms in the order of the SMILES, hydrogens last

**CC(=O)N[C@@H](O)/C=C/c1ccc(C)cc1**

atom  x (Å)   y (Å)   z (Å)
C1    1.089   3.246   -4.412
C2    1.881   2.512   -3.363
O3    3.091   2.644   -3.251
N4    1.187   1.667   -2.554
C5    1.894   1.002   -1.470
O6    2.443   1.922   -0.564
C7    0.949   0.080   -0.769
C8    0.681   0.155   0.536
C9    -0.235  -0.711  1.287
C10   -0.875  -1.823  0.728
C11   -1.739  -2.598  1.483
C12   -2.000  -2.298  2.824
C13   -2.931  -3.155  3.633
C14   -1.361  -1.194  3.382
C15   -0.492  -0.415  2.625
H16   1.411   2.893   -5.389
H17   1.320   4.306   -4.346
H18   0.016   3.094   -4.316
H19   0.188   1.756   -2.493
H20   2.698   0.431   -1.941
H21   3.097   2.415   -1.075
H22   0.486   -0.667  -1.404
H23   1.180   0.930   1.106
H24   -0.692  -2.094  -0.303
H25   -2.222  -3.454  1.029
H26   -3.888  -3.280  3.126
H27   -2.510  -4.148  3.789
H28   -3.119  -2.713  4.609
H29   -1.544  -0.940  4.417
H30   -0.005  0.439   3.078

Angles: C1–C2–O3 122°, C1–C2–N4 117°, O3–C2–N4 121°, C2–N4–C5 119°, N4–C5–O6 112°, N4–C5–C7 109°, O6–C5–C7 110°, C5–C7–C8 123°, C7–C8–C9 126°, C8–C9–C10 123°, C8–C9–C15 119°, C10–C9–C15 118°, C9–C10–C11 121°, C10–C11–C12 121°, C11–C12–C13 121°, C11–C12–C14 118°, C13–C12–C14 121°, C12–C14–C15 121°, C9–C15–C14 121°

**O=C(O)CCOC(=O)OCc1ccc(Cl)cc1**

atom  x (Å)   y (Å)   z (Å)
O1    -1.178  4.977   -0.977
C2    -0.405  4.300   -0.350
O3    0.268   4.763   0.720
C4    -0.064  2.870   -0.648
C5    -0.862  2.360   -1.830
O6    -0.446  1.028   -2.173
C7    -0.951  0.070   -1.398
O8    -1.709  0.233   -0.476
O9    -0.478  -1.097  -1.828
C10   -0.870  -2.237  -1.032
C11   0.011   -2.394  0.169
C12   -0.387  -1.915  1.417
C13   0.441   -2.049  2.524
C14   1.677   -2.664  2.374
Cl15  2.711   -2.839  3.750
C16   2.095   -3.148  1.141
C17   1.255   -3.009  0.045
H18   -0.006  5.681   0.837
H19   1.006   2.804   -0.848
H20   -0.264  2.271   0.241
H21   -1.926  2.370   -1.619
H22   -0.666  2.950   -2.718
H23   -0.757  -3.078  -1.712
H24   -1.914  -2.129  -0.748
H25   -1.346  -1.425  1.515
H26   0.138   -1.683  3.494
H27   3.059   -3.627  1.050
H28   1.572   -3.385  -0.919

Angles: O1–C2–O3 123°, O1–C2–C4 125°, O3–C2–C4 112°, C2–C4–C5 111°, C4–C5–O6 110°, C5–O6–C7 115°, O6–C7–O8 126°, O6–C7–O9 108°, O8–C7–O9 126°, C7–O9–C10 115°, O9–C10–C11 111°, C10–C11–C12 121°, C10–C11–C17 120°, C12–C11–C17 119°, C11–C12–C13 121°, C12–C13–C14 119°, C13–C14–Cl15 119°, C13–C14–C16 121°, Cl15–C14–C16 119°, C14–C16–C17 119°, C11–C17–C16 121°